Calculated positions (Å), a relaxed molecule. Atoms in the order of the SMILES, hydrogens last

C=C(C)N(OC)C(=O)O:

atom x y z
C1 -1.627 -1.256 0.304
C2 -0.840 -0.502 -0.470
C3 -0.759 -0.674 -1.956
N4 0.024 0.451 0.121
O5 0.045 0.460 1.506
C6 1.148 -0.321 1.966
C7 0.559 1.549 -0.500
O8 0.448 1.815 -1.673
O9 1.278 2.295 0.362
H10 -2.234 -2.016 -0.161
H11 -1.680 -1.125 1.371
H12 0.274 -0.782 -2.282
H13 -1.171 0.182 -2.481
H14 -1.315 -1.567 -2.225
H15 1.088 -1.332 1.565
H16 1.053 -0.343 3.048
H17 2.087 0.151 1.683
H18 1.623 3.015 -0.178